Electron affinities of radicals, computed (gas phase, 298.15 K, from a machine-learned potential, ±0.02 eV)

{"radical": "O=C[C]1NC1F", "anion": "O=C[C-]1NC1F", "electron_affinity_ev": 2.034}
{"radical": "O=CC1[N]C1F", "anion": "O=CC1[N-]C1F", "electron_affinity_ev": 2.626}
{"radical": "C[N+](C)([O-])C[CH]C#N", "anion": "C[N+](C)([O-])C[CH-]C#N", "electron_affinity_ev": 2.301}
{"radical": "NC(Br)C(=O)[N]CS", "anion": "NC(Br)C(=O)[N-]CS", "electron_affinity_ev": 3.506}
{"radical": "NC(Br)C(=O)NC[S]", "anion": "NC(Br)C(=O)NC[S-]", "electron_affinity_ev": 2.727}
{"radical": "C=CC1CCC1B([O])O", "anion": "C=CC1CCC1B([O-])O", "electron_affinity_ev": 3.072}